Isomers, computed (gas phase, 298.15 K)

C8H17P (±0.4 kcal/mol):

| isomer | ΔH relative to the lowest isomer listed (kcal/mol) |
| --- | --- |
| CC(C)/C=C/CP(C)C | 0.0 |
| C=C(C)CCCP(C)C | 1.2 |

C4H8ClNO (±0.17 kcal/mol):

| isomer | ΔH relative to the lowest isomer listed (kcal/mol) |
| --- | --- |
| COC/N=C\CCl | 4.2 |
| COC/N=C/CCl | 0.0 |

C9H14O (±0.2 kcal/mol):

| isomer | ΔH relative to the lowest isomer listed (kcal/mol) |
| --- | --- |
| C=C(C)[C@@H]1CC[C@H]1C(C)=O | 0.0 |
| C=C(C)[C@@H]1CC[C@@H]1C(C)=O | 1.6 |

C5H11NOSi (±0.18 kcal/mol):

| isomer | ΔH relative to the lowest isomer listed (kcal/mol) |
| --- | --- |
| C=CC/C(C[SiH3])=N\O | 1.7 |
| C=CC/C(C[SiH3])=N/O | 0.0 |

C14H14 (±0.2 kcal/mol):

| isomer | ΔH relative to the lowest isomer listed (kcal/mol) |
| --- | --- |
| CC#C[C@@H]1[C@@H]2[C@@H](Cc3ccccc3)[C@H]12 | 0.5 |
| CC#C[C@H]1[C@@H]2[C@@H](Cc3ccccc3)[C@H]12 | 0.0 |

C8H12O4 (±0.2 kcal/mol):

| isomer | ΔH relative to the lowest isomer listed (kcal/mol) |
| --- | --- |
| CC(C)[C@@H]1COC(=O)[C@H]1C(=O)O | 0.0 |
| CC(C)[C@@H]1COC(=O)[C@@H]1C(=O)O | 0.9 |